Vibrations, calculated (gas phase, harmonic):

O=C(Cc1ccc(C(F)(F)F)cc1)OO, C9H7F3O3

Frequencies (harmonic, cm-1): 8, 18, 24, 52, 108, 168, 203, 243, 281, 319, 346, 402, 408, 417, 433, 472, 508, 585, 588, 609, 644, 662, 733, 758, 803, 837, 855, 872, 894, 964, 976, 986, 993, 1039, 1091, 1125, 1148, 1180, 1208, 1209, 1227, 1284, 1331, 1344, 1359, 1369, 1452, 1480, 1501, 1560, 1632, 1669, 1796, 3079, 3141, 3187, 3193, 3212, 3215, 3521
Zero-point energy: 95.4 kcal/mol
Entropy at 298.15 K (vibrations below 60 cm^-1 counted as 60): 484.0 J/(mol K)
Rotational constants (GHz): 1.564, 0.237, 0.234

O=C(Cc1ccccc1)OO, C8H8O3

Frequencies (harmonic, cm-1): 16, 25, 83, 193, 257, 276, 348, 409, 431, 472, 479, 548, 628, 653, 706, 737, 791, 856, 857, 882, 933, 962, 984, 988, 1008, 1020, 1051, 1100, 1144, 1175, 1202, 1225, 1285, 1326, 1351, 1372, 1480, 1491, 1501, 1534, 1636, 1654, 1795, 3079, 3141, 3179, 3183, 3192, 3201, 3211, 3518
Zero-point energy: 92.3 kcal/mol
Entropy at 298.15 K (vibrations below 60 cm^-1 counted as 60): 408.0 J/(mol K)
Rotational constants (GHz): 2.512, 0.617, 0.568

O=C(O)CCC(=O)OO, C4H6O5

Frequencies (harmonic, cm-1): 33, 54, 79, 192, 206, 279, 333, 414, 458, 510, 526, 597, 641, 648, 708, 830, 904, 928, 978, 1020, 1080, 1169, 1198, 1253, 1268, 1327, 1412, 1440, 1462, 1468, 1502, 1795, 1820, 3073, 3079, 3123, 3138, 3528, 3770
Zero-point energy: 69.0 kcal/mol
Entropy at 298.15 K (vibrations below 60 cm^-1 counted as 60): 397.7 J/(mol K)
Rotational constants (GHz): 3.703, 0.882, 0.844

CC(=O)CC(=O)OOC(C)=O, C6H8O5

Frequencies (harmonic, cm-1): 34, 37, 64, 84, 90, 112, 170, 186, 310, 329, 350, 370, 446, 474, 514, 588, 611, 688, 779, 809, 843, 873, 920, 964, 1016, 1030, 1038, 1066, 1133, 1205, 1230, 1266, 1312, 1404, 1407, 1457, 1474, 1482, 1486, 1488, 1782, 1838, 1867, 3044, 3070, 3080, 3116, 3153, 3157, 3170, 3184
Zero-point energy: 88.1 kcal/mol
Entropy at 298.15 K (vibrations below 60 cm^-1 counted as 60): 459.9 J/(mol K)
Rotational constants (GHz): 2.264, 0.650, 0.601

CC(=O)NCC(=O)OOC(C)=O, C6H9NO5

Frequencies (harmonic, cm-1): 19, 39, 45, 55, 68, 73, 111, 124, 161, 253, 279, 320, 355, 422, 433, 496, 567, 592, 623, 635, 654, 746, 862, 917, 957, 996, 1012, 1017, 1023, 1062, 1066, 1148, 1186, 1215, 1248, 1272, 1390, 1404, 1414, 1481, 1482, 1486, 1492, 1501, 1552, 1747, 1840, 1872, 3056, 3060, 3071, 3095, 3144, 3152, 3154, 3185, 3643
Zero-point energy: 99.0 kcal/mol
Entropy at 298.15 K (vibrations below 60 cm^-1 counted as 60): 498.8 J/(mol K)
Rotational constants (GHz): 3.011, 0.356, 0.345

CC(=O)OCC(=O)OOC(C)=O, C6H8O6

Frequencies (harmonic, cm-1): 29, 47, 56, 63, 76, 91, 101, 126, 247, 300, 310, 328, 353, 420, 492, 558, 591, 601, 638, 693, 750, 857, 867, 932, 956, 1009, 1016, 1056, 1066, 1074, 1116, 1151, 1216, 1271, 1308, 1404, 1406, 1419, 1471, 1481, 1482, 1486, 1487, 1815, 1852, 1883, 3069, 3071, 3093, 3145, 3153, 3155, 3184, 3186
Zero-point energy: 91.5 kcal/mol
Entropy at 298.15 K (vibrations below 60 cm^-1 counted as 60): 486.6 J/(mol K)
Rotational constants (GHz): 2.647, 0.428, 0.425